## Computed isomers (gas phase, 298.15 K)

### C9H14O3 (±2 kJ/mol)

isomer,relative enthalpy (kJ/mol)
CC(=O)[C@@H]1CC[C@@H](C(=O)O)CC1,0.0
CC(=O)O[C@H]1CC[C@@H](C(C)=O)C1,38.5
COC(=O)[C@H]1CC[C@@H](C(C)=O)C1,59.4
CC(=O)O[C@H]1C[C@@H]1/C=C\CCO,210.2

### C14H13ClF4N4 (±1.4 kJ/mol)

isomer,relative enthalpy (kJ/mol)
C=Cn1nnc(C#C[C@]2(F)C[C@H]3[C@H](F)[C@@H](C(F)F)C[C@@]3(Cl)C2)n1,0.0
C=Cn1nnc(C#C[C@]2(F)C[C@H]3[C@H](F)[C@H](C(F)F)C[C@]3(Cl)C2)n1,42.0
C=Cn1nnc(C#C[C@]2(F)C[C@@H]3[C@H](F)[C@H](C(F)F)C[C@@]3(Cl)C2)n1,47.9
C=Cn1nnc(C#C[C@]2(F)C[C@H]3[C@@H](F)[C@@H](C(F)F)C[C@]3(Cl)C2)n1,51.4

### C17H22N2O2 (±4 kJ/mol)

isomer,relative enthalpy (kJ/mol)
NC(=O)[C@]12CCN[C@H]1CC[C@H]2CCc1ccccc1C=O,0.0
C[C@H]1CCC[C@@H](CCc2c(C#N)cccc2C(=O)O)NC1,3.0
COc1cc([C@H](O)[C@@H]2CC[C@H]3CCC[C@H]32)c2c[nH]nc2c1,112.8
CCOc1c(C)ccc(NO)c1N(C)c1cccc(C)c1,238.1

### C12H12O2 (±1 kJ/mol)

isomer,relative enthalpy (kJ/mol)
CC(=O)[C@H](C=O)/C=C/c1ccccc1,0.0
CC(=O)[C@H](C=O)/C=C\c1ccccc1,3.9

### C10H23NSi (±0.9 kJ/mol)

isomer,relative enthalpy (kJ/mol)
CN(C)[C@H]1CC[C@@H]([Si](C)(C)C)C1,0.0
CN(C)[C@H]1CC[C@H]([Si](C)(C)C)C1,0.2

### C14H20BrClN4O2 (±1.3 kJ/mol)

isomer,relative enthalpy (kJ/mol)
Cc1cnc(N(C)C)c(Cl)c1O[C@H]1CN[C@@H](C(N)=O)[C@H](Br)C1,0.0
Cc1cnc(N(C)C)c(Cl)c1O[C@H]1CN[C@H](C(N)=O)[C@H](Br)C1,0.3
Cc1cnc(N(C)C)c(Cl)c1O[C@H]1CN[C@H](C(N)=O)[C@@H](Br)C1,6.9
Cc1cnc(N(C)C)c(Cl)c1O[C@H]1CN[C@@H](C(N)=O)[C@@H](Br)C1,10.4